Tautomers (calculated, gas phase, 298.15 K, ±0.5 kcal/mol):

{"tautomer_a": "COC(=O)c1nc(C(C)C)c[nH]1", "tautomer_b": "COC(=O)C1N=CC(C(C)C)=N1", "delta_h_a_to_b_kcal_per_mol": 20.3, "delta_g_a_to_b_kcal_per_mol": 20.2}
{"tautomer_a": "COC(=O)c1nc(C(C)C)c[nH]1", "tautomer_b": "COC(O)=c1ncc(=C(C)C)[nH]1", "delta_h_a_to_b_kcal_per_mol": 42.4, "delta_g_a_to_b_kcal_per_mol": 41.3}
{"tautomer_a": "COC(=O)c1nc(C(C)C)c[nH]1", "tautomer_b": "COC(O)=C1N=CC(C(C)C)=N1", "delta_h_a_to_b_kcal_per_mol": 23.3, "delta_g_a_to_b_kcal_per_mol": 23.8}
{"tautomer_a": "COC(=O)c1nc(C(C)C)c[nH]1", "tautomer_b": "COC(=O)c1ncc(C(C)C)[nH]1", "delta_h_a_to_b_kcal_per_mol": 0.7, "delta_g_a_to_b_kcal_per_mol": 0.8}